**Reaction enthalpies from bond strengths, calculated (isolated molecules, 298.15 K, bond dissociation enthalpies in kJ/mol, machine-learned potential, ±1.9 kJ/mol)**

C=C(S)C1CC1 + hydrogen peroxide (OO) -> C=C(O)S + hydroxycyclopropane (OC1CC1): ΔH -213 kJ/mol
  broken: C-C in C=C(S)C1CC1 441, O-O in hydrogen peroxide (OO) 210
  formed: C-O in C=C(O)S 434, C-O in hydroxycyclopropane (OC1CC1) 430